Bond lengths and angles, calculated (isolated molecules, atoms numbered as in the SMILES, hydrogens last)

CC[C@]1(N(B(O)O)S(=O)(=O)c2ccccc2)CNC[C@H]1NN:

bond	length (Å)
C1-C2	1.522
C2-C3	1.535
C3-N4	1.512
N4-B5	1.472
B5-O6	1.353
B5-O7	1.368
N4-S8	1.651
S8=O9	1.438
S8=O10	1.422
S8-C11	1.763
C11:C12	1.393
C12:C13	1.387
C13:C14	1.394
C14:C15	1.389
C15:C16	1.391
C3-C17	1.552
C17-N18	1.455
N18-C19	1.473
C19-C20	1.536
C20-N21	1.461
N21-N22	1.431
C20-C3	1.549
C16:C11	1.387

angle	value (degrees)
C1-C2-C3	114.9
C2-C3-N4	108.4
C2-C3-C17	110.7
C2-C3-C20	109.4
N4-C3-C17	116.3
N4-C3-C20	112.5
C17-C3-C20	99.3
C3-N4-B5	119.7
C3-N4-S8	120.3
B5-N4-S8	120.0
N4-B5-O6	125.8
N4-B5-O7	117.0
O6-B5-O7	117.1
N4-S8-O9	107.2

CC[C@]1(N(C)[C@@H](C)CNC(C)=O)CO[C@]1(C=O)OCOC:

bond	length (Å)
C1-C2	1.522
C2-C3	1.529
C3-N4	1.449
N4-C5	1.452
N4-C6	1.470
C6-C7	1.528
C6-C8	1.539
C8-N9	1.443
N9-C10	1.362
C10-C11	1.506
C10=O12	1.220
C3-C13	1.538
C13-O14	1.445
O14-C15	1.432
C15-C16	1.534
C16=O17	1.207
C15-O18	1.388
O18-C19	1.419
C19-O20	1.386
O20-C21	1.421
C15-C3	1.562

angle	value (degrees)
C1-C2-C3	113.8
C2-C3-N4	117.1
C2-C3-C13	111.7
C2-C3-C15	110.8
N4-C3-C13	115.7
N4-C3-C15	113.6
C13-C3-C15	83.2
C3-N4-C5	112.7
C3-N4-C6	117.2
C5-N4-C6	117.4
N4-C6-C7	114.7
N4-C6-C8	110.4
C7-C6-C8	109.4
C6-C8-N9	112.7

CC[C@]1(N(C)[C@@H](C)CNC(C)=O)CO[C@@]1(C=O)OCOC:

bond	length (Å)
C1-C2	1.528
C2-C3	1.541
C3-N4	1.448
N4-C5	1.448
N4-C6	1.461
C6-C7	1.522
C6-C8	1.538
C8-N9	1.451
N9-C10	1.356
C10-C11	1.507
C10=O12	1.222
C3-C13	1.541
C13-O14	1.450
O14-C15	1.416
C15-C16	1.527
C16=O17	1.204
C15-O18	1.404
O18-C19	1.408
C19-O20	1.399
O20-C21	1.423
C15-C3	1.565

angle	value (degrees)
C1-C2-C3	116.9
C2-C3-N4	115.2
C2-C3-C13	114.5
C2-C3-C15	112.8
N4-C3-C13	113.2
N4-C3-C15	114.3
C13-C3-C15	82.6
C3-N4-C5	113.4
C3-N4-C6	116.0
C5-N4-C6	115.5
N4-C6-C7	109.8
N4-C6-C8	114.9
C7-C6-C8	110.9
C6-C8-N9	111.4